**Computed reaction enthalpies from bond strengths (isolated molecules, 298.15 K, bond dissociation enthalpies in kcal/mol, ±0.5 kcal/mol)**

C=CCC(F)F + bromine, BrBr → C=CC(Br)C(F)F + hydrogen bromide, Br; broken C-H in C=CCC(F)F 88.0, Br-Br in bromine, BrBr 46.0; formed C-Br in C=CC(Br)C(F)F 55.4, H-Br in hydrogen bromide, Br 87.2; ΔH 134.0 - 142.6 = -8.6 kcal/mol

allylcyclobutane, C=CCC1CCC1 + hydrogen chloride, Cl → vinyl chloride, C=CCl + methylcyclobutane, CC1CCC1; broken C-C in allylcyclobutane, C=CCC1CCC1 99.6, Cl-H in hydrogen chloride, Cl 103.0; formed C-Cl in vinyl chloride, C=CCl 94.6, C-H in methylcyclobutane, CC1CCC1 100.5; ΔH 202.6 - 195.1 = 7.5 kcal/mol

C=CCC=CC=O + hydrogen peroxide, OO → C=CC(O)C=CC=O + water, O; broken C-H in C=CCC=CC=O 73.6, O-O in hydrogen peroxide, OO 50.1; formed C-O in C=CC(O)C=CC=O 68.4, H-O in water, O 118.6; ΔH 123.7 - 187.0 = -63.3 kcal/mol

C=CCC=CCN + chlorine, ClCl → vinyl chloride, C=CCl + NCC=CCCl; broken C-C in C=CCC=CCN 85.7, Cl-Cl in chlorine, ClCl 57.8; formed C-Cl in vinyl chloride, C=CCl 94.6, C-Cl in NCC=CCCl 69.8; ΔH 143.5 - 164.4 = -20.9 kcal/mol